# Geometry of CN(C)C/C=C\C(=O)C[N+](=O)[O-], C7H12N2O3 (computed, gas phase, Å, at the energy minimum)

Rotational constants (GHz): 1.269, 0.819, 0.707

24
C7H12N2O3
C -1.243 -0.300 -1.736
N -0.978 -0.101 -0.319
C -2.027 -0.702 0.486
C -0.805 1.309 -0.013
C 0.577 1.772 -0.360
C 1.615 0.961 -0.565
C 1.585 -0.533 -0.509
O 1.725 -1.219 -1.494
C 1.583 -1.251 0.846
N 1.592 -0.301 1.986
O 2.666 0.209 2.266
O 0.532 -0.065 2.549
H -1.251 -1.366 -1.957
H -0.456 0.159 -2.330
H -2.210 0.131 -2.030
H -2.105 -1.761 0.241
H -1.780 -0.603 1.540
H -3.007 -0.239 0.303
H -0.962 1.455 1.058
H -1.549 1.933 -0.531
H 0.729 2.840 -0.448
H 2.581 1.374 -0.828
H 2.494 -1.837 0.921
H 0.696 -1.866 0.924